## Isomers of C8H6F6O, calculated (isolated molecules, 298.15 K, ±0.7 kcal/mol)

isomer: relative enthalpy (kcal/mol)
- FC(F)(F)/C=C/C=C/C=C\OC(F)(F)F: 14.5
- FC(F)(F)O[C@@H]1C=C[C@@H](C(F)(F)F)C=C1: 0.0